Calculated conformers (gas phase, atoms numbered as in the SMILES, hydrogens last, ±0.004 eV)

**CC(=O)NC/C=C\C(=O)CS**

conformer	shape	energy above the lowest (eV)
1	C1-C2-N4-C5 172°; C2-N4-C5-C6 -74°; N4-C5-C6-C7 -73°; C6-C7-C8-O9 15°; C7-C8-C10-S11 -74°; hydrogen bond N4-H···O9 2.26 Å	0.000
2	C1-C2-N4-C5 -177°; C2-N4-C5-C6 78°; N4-C5-C6-C7 -115°; C6-C7-C8-O9 -36°; C7-C8-C10-S11 -50°	0.038
3	C1-C2-N4-C5 -176°; C2-N4-C5-C6 78°; N4-C5-C6-C7 79°; C6-C7-C8-O9 -23°; C7-C8-C10-S11 -74°	0.044
4	C1-C2-N4-C5 173°; C2-N4-C5-C6 -69°; N4-C5-C6-C7 -69°; C6-C7-C8-O9 6°; C7-C8-C10-S11 -79°; hydrogen bond N4-H···O9 2.25 Å	0.050
5	C1-C2-N4-C5 173°; C2-N4-C5-C6 -74°; N4-C5-C6-C7 -4°; C6-C7-C8-O9 -45°; C7-C8-C10-S11 -45°	0.083

**CC(=O)OCC(=O)/C=C/CBr**

conformer	shape	energy above the lowest (eV)
1	C1-C2-O4-C5 173°; C2-O4-C5-C6 -74°; O4-C5-C6-O7 -1°; C5-C6-C8-C9 -4°; C8-C9-C10-Br11 -117°	0.000
2	C1-C2-O4-C5 -173°; C2-O4-C5-C6 74°; O4-C5-C6-O7 2°; C5-C6-C8-C9 -178°; C8-C9-C10-Br11 -114°	0.003
3	C1-C2-O4-C5 -173°; C2-O4-C5-C6 75°; O4-C5-C6-O7 0°; C5-C6-C8-C9 -2°; C8-C9-C10-Br11 -117°	0.012
4	C1-C2-O4-C5 -171°; C2-O4-C5-C6 75°; O4-C5-C6-O7 0°; C5-C6-C8-C9 180°; C8-C9-C10-Br11 115°	0.013
5	C1-C2-O4-C5 178°; C2-O4-C5-C6 -62°; O4-C5-C6-O7 155°; C5-C6-C8-C9 -23°; C8-C9-C10-Br11 -117°	0.018